Computed loss of water by substituent (isolated molecules, 298.15 K, ±2 kJ/mol)

| substituent | molecule | product | reaction enthalpy (kJ/mol) |
| --- | --- | --- | --- |
| H | OCCCC1CCC1 | C=CCC1CCC1 + O | 33.7 |
| hydroxymethyl | OCC(CO)CC1CCC1 | C=C(CO)CC1CCC1 + O | 33.7 |
| cyclobutyl | OCC(CC1CCC1)C1CCC1 | C=C(CC1CCC1)C1CCC1 + O | 26.0 |
| methoxy | COC(CO)CC1CCC1 | C=C(CC1CCC1)OC + O | 13.6 |
| methylthio | CSC(CO)CC1CCC1 | C=C(CC1CCC1)SC + O | 32.9 |
| cyanomethyl | N#CCC(CO)CC1CCC1 | C=C(CC#N)CC1CCC1 + O | 34.1 |